Calculated positions (Å), a relaxed molecule. Atoms in the order of the SMILES, hydrogens last

atom x y z
C1 1.281 -2.201 0.477
Si2 1.074 -0.624 -0.489
C3 0.717 -0.903 -2.301
C4 2.692 0.320 -0.422
C5 -0.212 0.506 0.366
C6 -1.551 0.433 0.345
S7 -2.503 -0.829 -0.413
C8 -2.954 -0.149 -1.980
O9 -3.703 -0.965 0.361
O10 -1.675 -1.977 -0.658
C11 0.405 1.583 1.202
C12 0.840 1.241 2.606
C13 -0.287 2.210 2.375
H14 0.371 -2.796 0.458
H15 2.097 -2.790 0.054
H16 1.537 -1.982 1.515
H17 -0.126 -1.568 -2.463
H18 1.599 -1.350 -2.764
H19 0.532 0.044 -2.812
H20 2.644 1.260 -0.974
H21 3.472 -0.289 -0.884
H22 3.003 0.539 0.599
H23 -2.185 1.145 0.861
H24 -3.494 0.781 -1.818
H25 -2.058 0.010 -2.572
H26 -3.603 -0.884 -2.451
H27 1.097 2.220 0.667
H28 0.572 0.260 2.972
H29 1.790 1.620 2.951
H30 -1.281 1.877 2.632
H31 -0.098 3.256 2.561

Bonds of each atom but hydrogen, with their lengths:
C1: Si2 1.861, H14 1.087, H15 1.092, H16 1.091
Si2: C1 1.861, C3 1.868, C4 1.874, C5 1.914
C3: Si2 1.868, H17 1.086, H18 1.092, H19 1.092
C4: Si2 1.874, H20 1.091, H21 1.092, H22 1.090
C5: Si2 1.914, C6 1.341, C11 1.497
C6: C5 1.341, S7 1.753, H23 1.084
S7: C6 1.753, C8 1.767, O9 1.434, O10 1.436
C8: S7 1.767, H24 1.088, H25 1.086, H26 1.088
O9: S7 1.434
O10: S7 1.436
C11: C5 1.497, C12 1.509, C13 1.499, H27 1.082
C12: C11 1.509, C13 1.504, H28 1.081, H29 1.079
C13: C11 1.499, C12 1.504, H30 1.079, H31 1.079

Double bonds: C5=C6, S7=O9, S7=O10

SMILES: C[Si](C)(C)/C(=C\S(C)(=O)=O)C1CC1